Reaction enthalpies from bond strengths, calculated (isolated molecules, 298.15 K, bond dissociation enthalpies in kJ/mol, from a machine-learned potential, ±2 kJ/mol)

CC(C)(C)c1cc(-c2ccccc2)on1 + [H][H] (hydrogen) -> C (methane) + CC(C)c1cc(-c2ccccc2)on1
Broken: C-C in CC(C)(C)c1cc(-c2ccccc2)on1 326.6, H-H in [H][H] (hydrogen) 435.4
Formed: C-H in C (methane) 438.0, C-H in CC(C)c1cc(-c2ccccc2)on1 367.9
ΔH = 762.0 - 805.9 = -43.9 kJ/mol

CS(=O)(=O)C1CN=NN1 + ClCl (chlorine) -> O=S(=O)(CCl)C1CN=NN1 + Cl (hydrogen chloride)
Broken: C-H in CS(=O)(=O)C1CN=NN1 438.1, Cl-Cl in ClCl (chlorine) 242.0
Formed: C-Cl in O=S(=O)(CCl)C1CN=NN1 336.2, H-Cl in Cl (hydrogen chloride) 431.1
ΔH = 680.1 - 767.3 = -87.2 kJ/mol